# Calculated enthalpies of isomers of C17H25NS (gas phase, 298.15 K, ±0.013 eV)

{"isomer": "c1ccc(CN[C@@H]2SCC[C@@H]3CCCCC[C@@H]32)cc1", "delta_h_relative_to_the_lowest_isomer_listed_ev": 0.153}
{"isomer": "c1ccc(CN[C@@H]2SCC[C@H]3CCCCC[C@H]32)cc1", "delta_h_relative_to_the_lowest_isomer_listed_ev": 0.101}
{"isomer": "c1ccc(CN[C@@H]2SCC[C@@H]3CCCCC[C@H]32)cc1", "delta_h_relative_to_the_lowest_isomer_listed_ev": 0.064}
{"isomer": "c1ccc(CN[C@@H]2SCC[C@H]3CCCCC[C@@H]32)cc1", "delta_h_relative_to_the_lowest_isomer_listed_ev": 0.000}